**Bonds broken and formed, computed (isolated molecules, 298.15 K, bond dissociation enthalpies in kJ/mol, ±2 kJ/mol)**

CCOc1cccc(C(C)C)c1 + chloromethane (CCl) -> methane (C) + CCOc1cccc(C(C)(C)Cl)c1
Broken: H-C in CCOc1cccc(C(C)C)c1 365, C-Cl in chloromethane (CCl) 350
Formed: H-C in methane (C) 438, C-Cl in CCOc1cccc(C(C)(C)Cl)c1 306
ΔH = 715 - 744 = -29 kJ/mol

[N-]=[N+]=CC(=O)CCF + methane (C) -> CC(=O)C=[N+]=[N-] + CCF
Broken: C-C in [N-]=[N+]=CC(=O)CCF 351, C-H in methane (C) 438
Formed: C-C in CC(=O)C=[N+]=[N-] 349, C-H in CCF 431
ΔH = 789 - 780 = 9 kJ/mol